Reaction thermochemistry (computed, gas phase, 298.15 K, ±0.03 eV)

reaction	type	ΔH (eV)	Gibbs energy of reaction (eV)
CC(C)(C)CC=CC(=O)CC(N)=O + Cl -> CC(C)(C)CCC(Cl)C(=O)CC(N)=O	addition of hydrogen chloride to the C=C bond	-0.450	0.032
NCC1CCCC1[N+](=O)[O-] + ClCl -> NCC1CC(Cl)CC1[N+](=O)[O-] + Cl	chlorination of a saturated carbon	-1.310	-1.292
CC(=O)c1ccc(N(C)C)nc1 + ClCl -> CC(=O)c1cnc(N(C)C)cc1Cl + Cl	chlorination of the aromatic ring	-1.090	-1.058
Cc1nnns1 + ClCl -> ClCc1nnns1 + Cl	chlorination of a saturated carbon	-1.028	-0.990
CC(C)c1ncccc1S(C)=O + C -> CC + CCc1ncccc1S(C)=O	exchange of groups with methane	0.190	0.146
CCC(CCN(C)C)C(C)(C)C + ClCl -> CCC(CCN(C)C)C(C)(C)CCl + Cl	chlorination of a saturated carbon	-1.259	-1.226
Cc1nc(F)co1 + ClCl -> Fc1coc(CCl)n1 + Cl	chlorination of a saturated carbon	-1.011	-0.982
C=Cc1ccc2ccc(Cl)cc2n1 + C=CC=C -> Clc1ccc2ccc(C3CC=CCC3)nc2c1	Diels-Alder reaction with 1,3-butadiene	-1.656	-1.013
CC(=O)NC1NC1c1ccc(Cl)cc1 + ClCl -> O=C(CCl)NC1NC1c1ccc(Cl)cc1 + Cl	chlorination of a saturated carbon	-1.082	-1.052
O=C(O)CNc1cccc(C2CC2)c1 + ClCl -> O=C(O)CNc1cccc(C2CC2)c1Cl + Cl	chlorination of the aromatic ring	-1.330	-1.291
CCc1cocc1F + ClCl -> CCc1coc(Cl)c1F + Cl	chlorination of the aromatic ring	-1.106	-1.090